Bonds broken and formed (computed, gas phase, 298.15 K, bond dissociation enthalpies in kcal/mol, ±0.6 kcal/mol)

CC(=O)NCSCNC(C)=O + chloromethane, CCl -> methane, C + CC(=O)NCSCNC(=O)CCl; broken H-C in CC(=O)NCSCNC(C)=O 98.3, C-Cl in chloromethane, CCl 83.6; formed H-C in methane, C 104.7, C-Cl in CC(=O)NCSCNC(=O)CCl 79.4; ΔH 181.9 - 184.1 = -2.2 kcal/mol